Conformers, computed (gas phase, atoms numbered as in the SMILES, hydrogens last, machine-learned potential, ±0.4 kJ/mol)

C[C@H](c1nn[nH]n1)C1[C@@H]2CCCCC[C@@H]12:

conformer: shape | relative energy (kJ/mol)
- 1: C1-C2-C3-N4 -63°; C1-C2-C8-C9 -83° | 0.00
- 2: C1-C2-C3-N4 131°; C1-C2-C8-C9 -86° | 0.38
- 3: C1-C2-C3-N4 117°; C1-C2-C8-C9 -84° | 1.05
- 4: C1-C2-C3-N4 105°; C1-C2-C8-C9 -85° | 1.17
- 5: C1-C2-C3-N4 -47°; C1-C2-C8-C9 151° | 4.93

C[C@H](c1nn[nH]n1)[C@H]1[C@H]2CCCCC[C@H]21:

- 1: C1-C2-C3-N4 -64°; C1-C2-C8-C9 -156° | 0.00
- 2: C1-C2-C3-N4 118°; C1-C2-C8-C9 -157° | 0.51
- 3: C1-C2-C3-N4 -62°; C1-C2-C8-C9 -157° | 13.46
- 4: C1-C2-C3-N4 119°; C1-C2-C8-C9 -158° | 14.16
- 5: C1-C2-C3-N4 -66°; C1-C2-C8-C9 -163° | 19.06

C[C@H](c1nn[nH]n1)[C@@H]1[C@H]2CCCCC[C@H]21:

- 1: C1-C2-C3-N4 -64°; C1-C2-C8-C9 -84° | 0.00
- 2: C1-C2-C3-N4 142°; C1-C2-C8-C9 -89° | 0.33
- 3: C1-C2-C3-N4 -46°; C1-C2-C8-C9 152° | 3.18
- 4: C1-C2-C3-N4 144°; C1-C2-C8-C9 152° | 3.33
- 5: C1-C2-C3-N4 -52°; C1-C2-C8-C9 47° | 6.84